Calculated isomers (isolated molecules, 298.15 K, ±0.3 kcal/mol)

**C3H8N2OS**

isomer,ΔH relative to the lowest isomer listed (kcal/mol)
CNC(=S)NOC,12.8
NC/C(CS)=N/O,10.8
CCNC(=S)NO,2.4
CSC/C(N)=N/O,0.0
N[C@H]1ONC[C@H]1S,13.6
C[S@](=O)[C@H]1N[C@@H]1N,14.6

**C12H20O3**

isomer,ΔH relative to the lowest isomer listed (kcal/mol)
COC(=O)[C@H]1CCC(=O)[C@@H](C(C)(C)C)C1,0.5
COC(=O)[C@H]1CCC(=O)[C@H](C(C)(C)C)C1,0.0